Conformers of COC/C=C\OCF (computed, isolated molecules, atoms numbered as in the SMILES, hydrogens last, ±0.004 eV):

conformer	shape	ΔE (eV)
1	C1-O2-C3-C4 72°; O2-C3-C4-C5 -116°; C4-C5-O6-C7 166°; C5-O6-C7-F8 -74°	0.000
2	C1-O2-C3-C4 -180°; O2-C3-C4-C5 130°; C4-C5-O6-C7 -180°; C5-O6-C7-F8 -75°	0.021
3	C1-O2-C3-C4 -177°; O2-C3-C4-C5 -140°; C4-C5-O6-C7 167°; C5-O6-C7-F8 -73°	0.024
4	C1-O2-C3-C4 -73°; O2-C3-C4-C5 -119°; C4-C5-O6-C7 -178°; C5-O6-C7-F8 73°	0.071
5	C1-O2-C3-C4 -75°; O2-C3-C4-C5 -129°; C4-C5-O6-C7 167°; C5-O6-C7-F8 -74°	0.080

17
COC/C=C\OCF conformer 1, 0.000 eV
C 1.5466 -0.7407 -1.6068
O 1.6477 -1.7016 -0.5771
C 1.0704 -1.2438 0.6332
C -0.4242 -1.1966 0.5584
C -1.1546 -0.0888 0.6357
O -0.5856 1.1418 0.8582
C -1.4197 2.2098 0.6114
F -1.5805 2.3906 -0.7434
H 2.0145 -1.1696 -2.4878
H 2.0679 0.1811 -1.3314
H 0.5056 -0.4974 -1.8323
H 1.4676 -0.2590 0.8938
H 1.3855 -1.9562 1.3937
H -0.9526 -2.1262 0.3998
H -2.2345 -0.0863 0.5475
H -0.9401 3.0942 1.0166
H -2.4141 2.0487 1.0305

17
COC/C=C\OCF conformer 2, 0.021 eV
C -0.3679 -3.0044 -1.0640
O 0.2745 -2.1708 -0.1288
C -0.4905 -1.0089 0.1275
C 0.2435 -0.1744 1.1187
C 0.4996 1.1206 0.9707
O 0.1038 1.8125 -0.1487
C 0.4483 3.1461 -0.1503
F -0.3634 3.8540 0.7076
H 0.2630 -3.8765 -1.2087
H -0.5016 -2.4927 -2.0223
H -1.3494 -3.3258 -0.7009
H -1.4713 -1.2998 0.5261
H -0.6588 -0.4490 -0.7968
H 0.5910 -0.6543 2.0216
H 1.0194 1.7055 1.7183
H 0.2850 3.5192 -1.1556
H 1.4748 3.2986 0.1857

17
COC/C=C\OCF conformer 3, 0.024 eV
C 2.3487 0.9088 2.0210
O 1.9321 0.8066 0.6803
C 0.9294 -0.1775 0.5316
C 0.5966 -0.2867 -0.9161
C -0.6297 -0.4435 -1.3990
O -1.7223 -0.5501 -0.5714
C -2.9360 -0.4234 -1.2101
F -3.1574 0.8844 -1.5741
H 3.1101 1.6815 2.0662
H 2.7723 -0.0367 2.3750
H 1.5159 1.1846 2.6752
H 0.0401 0.0843 1.1133
H 1.3029 -1.1385 0.9108
H 1.4158 -0.2460 -1.6189
H -0.8420 -0.5180 -2.4581
H -3.7046 -0.7124 -0.5012
H -2.9720 -1.0175 -2.1245

17
COC/C=C\OCF conformer 4, 0.071 eV
C -1.0902 -2.7298 -0.9613
O -1.1183 -1.9052 0.1802
C -1.1371 -0.5242 -0.1397
C 0.1756 -0.0214 -0.6561
C 0.8995 0.9228 -0.0632
O 0.4918 1.5233 1.1016
C 1.3337 2.5114 1.5633
F 1.2278 3.6383 0.7796
H -1.1974 -3.7546 -0.6173
H -0.1493 -2.6412 -1.5108
H -1.9167 -2.4908 -1.6386
H -1.3976 -0.0055 0.7786
H -1.9257 -0.3356 -0.8783
H 0.5760 -0.4330 -1.5714
H 1.8389 1.2814 -0.4645
H 1.0106 2.7647 2.5672
H 2.3785 2.1993 1.5308